Bond dissociation enthalpy by substituent, computed (gas phase, 298.15 K, from a machine-learned potential, ±2 kJ/mol):

substituent	molecule	product	bond dissociation enthalpy (kJ/mol)
trimethylsilyl	C[Si](C)(C)C(O)Cc1ccccc1	C[Si](C)(C)C(O)[CH]c1ccccc1 + [H]	371
acetyl	CC(=O)C(O)Cc1ccccc1	CC(=O)C(O)[CH]c1ccccc1 + [H]	372
chloromethyl	OC(CCl)Cc1ccccc1	OC([CH]c1ccccc1)CCl + [H]	375
dimethylamino	CN(C)C(O)Cc1ccccc1	CN(C)C(O)[CH]c1ccccc1 + [H]	376
methoxymethyl	COCC(O)Cc1ccccc1	COCC(O)[CH]c1ccccc1 + [H]	378
fluoromethyl	OC(CF)Cc1ccccc1	OC([CH]c1ccccc1)CF + [H]	378
methyl	CC(O)Cc1ccccc1	CC(O)[CH]c1ccccc1 + [H]	379
cyclopropyl	OC(Cc1ccccc1)C1CC1	OC([CH]c1ccccc1)C1CC1 + [H]	379
hydroxy	OC(O)Cc1ccccc1	OC(O)[CH]c1ccccc1 + [H]	379
vinyl	C=CC(O)Cc1ccccc1	C=CC(O)[CH]c1ccccc1 + [H]	380
ethyl	CCC(O)Cc1ccccc1	CCC(O)[CH]c1ccccc1 + [H]	380
4-fluorophenyl	OC(Cc1ccccc1)c1ccc(F)cc1	OC([CH]c1ccccc1)c1ccc(F)cc1 + [H]	381
cyano	N#CC(O)Cc1ccccc1	N#CC(O)[CH]c1ccccc1 + [H]	382
cyanomethyl	N#CCC(O)Cc1ccccc1	N#CCC(O)[CH]c1ccccc1 + [H]	383
difluoromethyl	OC(Cc1ccccc1)C(F)F	OC([CH]c1ccccc1)C(F)F + [H]	386
methoxy	COC(O)Cc1ccccc1	COC(O)[CH]c1ccccc1 + [H]	393